Computed bond dissociation enthalpy by substituent (gas phase, 298.15 K, ±0.5 kcal/mol)

substituent      molecule                              product                                         bond dissociation enthalpy (kcal/mol)
cyano            CC(=O)Nc1cccc(C(=O)NCC#N)c1           CC(=O)Nc1cccc(C([NH])=O)c1 + [CH2]C#N           84.3
methylthio       CSCNC(=O)c1cccc(NC(C)=O)c1            [CH2]SC + CC(=O)Nc1cccc(C([NH])=O)c1            88.1
formyl           CC(=O)Nc1cccc(C(=O)NCC=O)c1           CC(=O)Nc1cccc(C([NH])=O)c1 + [CH2]C=O           88.7
mercapto         CC(=O)Nc1cccc(C(=O)NCS)c1             CC(=O)Nc1cccc(C([NH])=O)c1 + [CH2]S             89.7
carboxy          CC(=O)Nc1cccc(C(=O)NCC(=O)O)c1        CC(=O)Nc1cccc(C([NH])=O)c1 + [CH2]C(=O)O        90.1
methoxycarbonyl  COC(=O)CNC(=O)c1cccc(NC(C)=O)c1       [CH2]C(=O)OC + CC(=O)Nc1cccc(C([NH])=O)c1       91.5
amino            CC(=O)Nc1cccc(C(=O)NCN)c1             CC(=O)Nc1cccc(C([NH])=O)c1 + [CH2]N             91.6
cyclopropyl      CC(=O)Nc1cccc(C(=O)NCC2CC2)c1         CC(=O)Nc1cccc(C([NH])=O)c1 + [CH2]C1CC1         92.5
carbamoyl        CC(=O)Nc1cccc(C(=O)NCC(N)=O)c1        CC(=O)Nc1cccc(C([NH])=O)c1 + [CH2]C(N)=O        93.4
chloro           CC(=O)Nc1cccc(C(=O)NCCl)c1            CC(=O)Nc1cccc(C([NH])=O)c1 + [CH2]Cl            93.6
H                CNC(=O)c1cccc(NC(C)=O)c1              [CH3] + CC(=O)Nc1cccc(C([NH])=O)c1              93.7
methyl           CCNC(=O)c1cccc(NC(C)=O)c1             [CH2]C + CC(=O)Nc1cccc(C([NH])=O)c1             94.7
bromo            CC(=O)Nc1cccc(C(=O)NCBr)c1            CC(=O)Nc1cccc(C([NH])=O)c1 + [CH2]Br            95.1
methoxy          COCNC(=O)c1cccc(NC(C)=O)c1            [CH2]OC + CC(=O)Nc1cccc(C([NH])=O)c1            95.2
ethyl            CCCNC(=O)c1cccc(NC(C)=O)c1            [CH2]CC + CC(=O)Nc1cccc(C([NH])=O)c1            95.2
isopropyl        CC(=O)Nc1cccc(C(=O)NCC(C)C)c1         CC(=O)Nc1cccc(C([NH])=O)c1 + [CH2]C(C)C         95.9
trifluoromethyl  CC(=O)Nc1cccc(C(=O)NCC(F)(F)F)c1      CC(=O)Nc1cccc(C([NH])=O)c1 + [CH2]C(F)(F)F      96.0
nitro            CC(=O)Nc1cccc(C(=O)NC[N+](=O)[O-])c1  CC(=O)Nc1cccc(C([NH])=O)c1 + [CH2][N+](=O)[O-]  96.2
tert-butyl       CC(=O)Nc1cccc(C(=O)NCC(C)(C)C)c1      CC(=O)Nc1cccc(C([NH])=O)c1 + [CH2]C(C)(C)C      96.7
hydroxy          CC(=O)Nc1cccc(C(=O)NCO)c1             CC(=O)Nc1cccc(C([NH])=O)c1 + [CH2]O             97.3

substituent        molecule                  product                            bond dissociation enthalpy (kcal/mol)
H                  C#CCN(C)C(C)=O            C#C[CH]N(C)C(C)=O + [H]            81.1
cyclopropyl        C#CCN(C)C(=O)CC1CC1       C#C[CH]N(C)C(=O)CC1CC1 + [H]       81.3
amino              C#CCN(C)C(=O)CN           C#C[CH]N(C)C(=O)CN + [H]           81.4
phenyl             C#CCN(C)C(=O)Cc1ccccc1    C#C[CH]N(C)C(=O)Cc1ccccc1 + [H]    81.8
isopropyl          C#CCN(C)C(=O)CC(C)C       C#C[CH]N(C)C(=O)CC(C)C + [H]       81.8
methyl             C#CCN(C)C(=O)CC           C#C[CH]N(C)C(=O)CC + [H]           81.9
ethynyl            C#CCC(=O)N(C)CC#C         C#C[CH]N(C)C(=O)CC#C + [H]         82.0
vinyl              C#CCN(C)C(=O)CC=C         C#C[CH]N(C)C(=O)CC=C + [H]         82.1
mercapto           C#CCN(C)C(=O)CS           C#C[CH]N(C)C(=O)CS + [H]           82.1
dimethylphosphino  C#CCN(C)C(=O)CP(C)C       C#C[CH]N(C)C(=O)CP(C)C + [H]       82.1
methylthio         C#CCN(C)C(=O)CSC          C#C[CH]N(C)C(=O)CSC + [H]          82.3
acetoxy            C#CCN(C)C(=O)COC(C)=O     C#C[CH]N(C)C(=O)COC(C)=O + [H]     82.3
chloro             C#CCN(C)C(=O)CCl          C#C[CH]N(C)C(=O)CCl + [H]          82.3
formyl             C#CCN(C)C(=O)CC=O         C#C[CH]N(C)C(=O)CC=O + [H]         82.3
carbamoyl          C#CCN(C)C(=O)CC(N)=O      C#C[CH]N(C)C(=O)CC(N)=O + [H]      82.4
methoxycarbonyl    C#CCN(C)C(=O)CC(=O)OC     C#C[CH]N(C)C(=O)CC(=O)OC + [H]     82.4
acetyl             C#CCN(C)C(=O)CC(C)=O      C#C[CH]N(C)C(=O)CC(C)=O + [H]      82.4
acetamido          C#CCN(C)C(=O)CNC(C)=O     C#C[CH]N(C)C(=O)CNC(C)=O + [H]     82.5
benzyl             C#CCN(C)C(=O)CCc1ccccc1   C#C[CH]N(C)C(=O)CCc1ccccc1 + [H]   82.7
methylsulfonyl     C#CCN(C)C(=O)CS(C)(=O)=O  C#C[CH]N(C)C(=O)CS(C)(=O)=O + [H]  82.8

substituent     molecule                product                      bond dissociation enthalpy (kcal/mol)
phenyl          CS(=O)CO[SiH2]c1ccccc1  CS(=O)CO[SiH]c1ccccc1 + [H]  91.1
H               CS(=O)CO[SiH3]          CS(=O)CO[SiH2] + [H]         91.4
2-thienyl       CS(=O)CO[SiH2]c1cccs1   CS(=O)CO[SiH]c1cccs1 + [H]   92.9
cyclobutyl      CS(=O)CO[SiH2]C1CCC1    CS(=O)CO[SiH]C1CCC1 + [H]    93.4
tert-butyl      CS(=O)CO[SiH2]C(C)(C)C  CS(=O)CO[SiH]C(C)(C)C + [H]  93.5
2-hydroxyethyl  CS(=O)CO[SiH2]CCO       CS(=O)CO[SiH]CCO + [H]       94.0
4-pyridyl       CS(=O)CO[SiH2]c1ccncc1  CS(=O)CO[SiH]c1ccncc1 + [H]  94.3